Geometry (calculated, isolated molecules, Å, at the energy minimum)

**O=C[C@H]1CNc2c(/C=N\O)cc(C(=O)N[C@H]3CCNC3)nc21, C14H17N5O3**

39
C14H17N5O3
H 3.7037 1.7517 -2.6443
H -4.4541 -0.7921 0.5484
H 3.0728 -1.7358 1.2737
C -2.3646 -1.4785 2.1751
C -3.3858 -2.2856 1.3273
N -4.6165 -1.5057 1.2511
C 0.9937 1.5788 -2.0343
N 1.0286 -0.0397 0.3004
C -1.4128 -0.1565 0.3190
N 3.4851 1.5829 -1.6734
H -1.1520 1.3751 -1.8169
H -5.0249 -1.5450 3.2954
C -3.2305 -0.3981 2.8588
H 0.0028 3.1221 -3.2163
C -0.1324 0.3255 -0.2881
H -0.3074 -1.0874 1.6993
H 3.6801 0.7143 1.1584
C -4.6705 -0.8310 2.5482
H -3.6006 -3.2249 1.8405
H -3.0223 -0.3194 3.9248
H -1.9036 -2.1294 2.9160
C 0.8523 2.4500 -3.2072
H 4.7546 -0.1207 -1.5281
H -3.0263 0.5655 2.3953
C 2.1899 1.2127 -1.4159
C 4.3964 0.7087 -0.9153
H -5.3699 0.0016 2.5207
C -0.1802 1.1221 -1.4162
H -3.0052 -2.5143 0.3352
C 3.5342 0.1564 0.2275
O -2.5001 0.1476 -0.1630
O 2.6061 1.6063 -4.3036
H 5.2540 1.2709 -0.5571
O 4.6485 -1.9649 0.0447
C 2.1268 0.4005 -0.2662
N 1.5475 2.5289 -4.2784
C 3.7740 -1.3018 0.5433
H 2.9662 1.7421 -5.1834
N -1.2574 -0.9332 1.4049

Rotational constants (GHz): 0.472, 0.148, 0.119

**O=C[C@H]1CO[C@H](/C=C/c2ccoc2)C1, C11H12O3**

26
C11H12O3
C -0.8784 0.9605 -0.3524
H 0.0534 -3.3642 0.5318
C 0.2269 -2.2928 0.6484
C -0.9926 -0.1047 0.4460
C -1.1059 2.8642 1.4219
H -1.2102 5.0114 2.0128
H 2.1554 -3.8903 -0.6370
H 1.8850 -0.9474 0.2333
H 1.1768 -0.6600 -1.9718
C -0.8815 3.4380 -0.7167
H -1.1620 0.0221 1.5107
H -0.7716 3.5521 -1.7797
H -1.1931 2.3091 2.3389
O -0.9830 4.5848 0.0021
O 3.6270 -2.8022 0.1960
C -1.1182 4.2108 1.3029
C -0.9501 2.3431 0.0888
C -0.9018 -1.5242 -0.0373
O -0.5828 -1.6135 -1.4168
C 0.8364 -1.6121 -1.5638
H -0.7337 0.7930 -1.4135
H 0.3316 -2.0649 1.7067
H 1.0913 -2.4044 -2.2704
H -1.8633 -2.0232 0.0959
C 1.4471 -1.8568 -0.1717
C 2.4973 -2.9283 -0.2053

Rotational constants (GHz): 1.519, 0.286, 0.274

**O=C[C@H]1CO[C@@H](OCc2ccc3ccccc3n2)C1, C15H15NO3**

34
C15H15NO3
O -2.6423 1.9804 0.9785
H -1.2951 -1.7785 -0.3946
C -2.3177 1.4923 2.0324
H 5.4552 -0.4669 -3.3480
C -2.0143 -0.6446 3.3274
C 2.4294 -0.2967 -1.8119
H 2.6991 2.8136 -3.2035
C -3.7413 -0.5728 1.6694
H -4.7088 -0.9110 2.0347
C 0.0339 0.7159 -0.9443
H -3.8701 -0.0557 0.7204
C -0.3995 -1.5052 0.1701
H -0.9196 1.0595 -0.5694
H -1.4796 1.9165 2.6133
C 2.0807 1.0300 -2.1596
H 0.1581 -2.4106 0.4178
H -2.4855 -1.2304 4.1138
H -1.2905 -2.5200 2.3823
O -2.9154 -1.7359 1.4913
C 4.1656 1.2663 -3.3603
H -3.7026 0.7362 3.4201
C 0.4770 -0.5991 -0.6438
H 4.8441 1.8575 -3.9587
H 3.9098 -1.8392 -1.9743
H 0.5356 2.5323 -1.9484
C 4.5128 -0.0581 -3.0122
H -1.1294 -0.1502 3.7228
C -3.0164 0.3153 2.6819
O -0.7794 -0.8122 1.3536
N 1.6220 -1.0945 -1.0520
C -1.6908 -1.5328 2.1449
C 0.8367 1.5233 -1.6977
C 3.6647 -0.8247 -2.2541
C 2.9735 1.7999 -2.9419

Rotational constants (GHz): 1.056, 0.179, 0.161

**O=C[C@H]1CO[C@H](S)[C@H](C(=O)Nc2ccc3ccncc3c2)C1, C16H16N2O3S**

38
C16H16N2O3S
S 0.8960 3.3472 1.6681
C 4.3745 -1.0529 -0.4164
O 2.2306 1.0758 1.8247
C -5.5684 -2.3286 -1.0329
N -5.2002 -1.6793 -2.1705
H 1.5718 3.7059 2.7647
H -6.4971 -2.8789 -1.0921
H 2.8924 0.7051 -1.9496
H 4.2693 0.8001 1.5852
C 2.1814 2.2543 1.0313
C -2.0336 -0.1490 -1.0408
H 2.3069 -0.8228 -0.1062
C -2.8048 -1.4841 1.3158
C -4.0792 -0.9979 -2.1382
H 3.3330 -0.5916 2.1390
H -1.7396 0.3602 -1.9441
C -4.8397 -2.3067 0.1267
C -3.2335 -0.8982 -1.0024
H 4.3426 -1.4155 -1.4598
H 4.0167 1.5709 -0.9005
N -0.0339 0.6154 0.1678
H 3.1424 2.7715 1.1120
H 0.4325 0.6007 1.0645
C 1.9451 1.9307 -0.4444
C -1.2486 -0.0828 0.0866
C 0.6036 1.2998 -0.8209
O 0.2032 1.3899 -1.9679
C 3.3343 0.2479 1.4501
C -1.6495 -0.7552 1.2723
H 1.9874 2.8597 -1.0122
H -3.0943 -1.9932 2.2251
C -3.6312 -1.5766 0.1694
H -1.0217 -0.6797 2.1516
H -5.1852 -2.8391 1.0025
C 3.2058 -0.2058 0.0061
H -3.7935 -0.4807 -3.0478
O 5.3055 -1.3253 0.3027
C 3.0789 1.0088 -0.9191

Rotational constants (GHz): 0.480, 0.129, 0.121

**O=C[C@H]1CO[C@H](S)[C@@H](C(=O)Nc2ccc3ccncc3c2)C1, C16H16N2O3S**

38
C16H16N2O3S
H 3.9876 -4.1176 1.2089
C 3.5032 -0.7638 2.9381
C 4.6909 -2.6875 2.6265
C -2.0738 1.9539 -0.0947
C 0.5149 -0.7115 0.7338
C -3.2068 0.9530 -0.3149
C 2.5291 -1.1387 1.9766
H -1.4258 2.1475 -3.4866
H 3.3941 0.1878 3.4477
H -3.5292 1.1346 -2.9715
H -4.8626 2.4632 0.4373
C -1.6737 2.6220 -1.4174
C 1.4292 -0.3018 1.6752
H -0.7703 3.2130 -1.2606
C -0.8369 1.3629 0.5831
O 0.0287 -0.2728 -2.7631
S -4.8087 1.7739 -0.7074
O -0.1053 2.0838 1.2378
C -1.4707 1.5989 -2.5380
H -2.4008 -0.2068 -3.2672
C 2.6948 -2.3808 1.3275
H 1.8522 -3.7174 -0.1522
H 5.5589 -3.2642 2.9145
H -2.4685 3.3067 -1.7110
C 1.7358 -2.7733 0.3622
N 4.5445 -1.4934 3.2625
H -1.2539 -0.4156 -0.2810
C -2.6336 0.6256 -2.6103
N -0.6145 0.0372 0.3580
H -2.4133 2.7271 0.5934
C 0.6776 -1.9580 0.0735
C 3.8194 -3.1593 1.6811
H 0.7165 1.5078 -2.1333
O -2.9028 0.0309 -1.3369
C -0.1359 0.8830 -2.4583
H 1.3178 0.6473 2.1730
H -3.3656 0.3488 0.5752
H -0.0425 -2.2467 -0.6814

Rotational constants (GHz): 0.668, 0.130, 0.122

**O=C[C@H]1CO[C@@H](S)[C@@H](C(=O)Nc2ccc3ccncc3c2)C1, C16H16N2O3S**

38
C16H16N2O3S
N 0.1371 0.3411 0.1746
C 1.6234 -1.8804 -2.0518
C -3.6817 3.2873 -0.8316
O 0.3537 0.7775 -2.0547
H -2.8962 1.5060 3.3161
C 2.4945 -1.2408 0.2175
H 2.7136 -0.1379 -1.6066
C -2.5798 1.5978 2.2860
H 0.5353 -0.1932 0.9262
H -3.3652 3.3810 -1.8650
O 2.7594 -2.6861 -2.2523
H 2.7917 -0.4203 0.8718
C 3.2921 -3.2353 -1.0596
C 0.7304 0.2117 -1.0458
H 4.4924 -1.5527 -0.5414
H -0.0340 -3.4798 -2.5552
C -1.4560 0.9543 1.8498
S 0.1747 -2.8101 -1.4180
N -4.7727 3.9287 -0.4854
H -6.0796 4.3581 1.0616
C 4.2606 -2.7565 1.1730
C -1.0260 1.0583 0.5003
H -1.4213 1.9042 -1.4195
H -4.8830 3.0311 2.7695
C 1.9365 -0.7172 -1.1015
C -1.7399 1.8211 -0.3935
H 4.1529 -3.8261 -1.3652
H 5.1507 -3.3944 1.0238
C -4.5138 3.0822 1.7542
C 3.6901 -2.1355 -0.0745
O 3.7985 -2.6003 2.2770
C -5.1777 3.8180 0.8088
C -2.9047 2.4913 0.0505
H 2.5540 -3.8967 -0.5957
H -0.8792 0.3492 2.5389
H 1.7513 -1.8359 0.7560
C -3.3392 2.3879 1.3892
H 1.3570 -1.4876 -3.0274

Rotational constants (GHz): 0.634, 0.113, 0.103